**Geometry and vibrations (computed, gas phase, Å, at the energy minimum)**

CP(C)Sc1cccc2ccccc12, C12H13PS

27
CP(C)Sc1cccc2ccccc12
C 1.415 -0.360 3.151
H 0.979 -0.156 4.130
C -2.245 0.283 -2.672
H -2.798 -1.766 -2.262
H -1.441 2.247 -2.904
H 0.631 3.016 -1.889
H 2.481 -0.539 3.279
H -3.107 0.472 -3.295
H -0.843 -2.221 -0.846
P 0.612 -1.868 2.487
S 1.436 -2.036 0.546
C 0.780 2.050 -1.425
H -1.683 -1.914 1.684
C -0.980 -1.246 -1.291
C -1.320 1.269 -2.455
C -2.069 -0.988 -2.084
C -0.008 -0.244 -1.044
H 2.620 2.585 -0.492
H 1.264 0.508 2.508
C 1.883 1.810 -0.649
C 1.145 -0.462 -0.226
C -1.057 -1.173 2.177
H 2.945 0.356 0.550
H -1.024 -0.268 1.570
H -1.500 -0.936 3.145
C 2.066 0.546 -0.051
C -0.182 1.034 -1.643

Frequencies (harmonic, cm-1): 40, 60, 76, 144, 175, 184, 225, 233, 247, 257, 266, 300, 392, 423, 431, 468, 476, 519, 540, 557, 641, 674, 692, 718, 747, 787, 802, 814, 833, 837, 868, 881, 906, 932, 973, 978, 989, 992, 1004, 1040, 1077, 1157, 1162, 1177, 1221, 1233, 1278, 1311, 1325, 1356, 1402, 1410, 1457, 1465, 1465, 1470, 1479, 1489, 1542, 1609, 1631, 1667, 3026, 3028, 3111, 3112, 3133, 3136, 3175, 3177, 3188, 3190, 3201, 3204, 3210
Zero-point energy: 565 kJ/mol
Entropy at 298.15 K (vibrations below 60 cm^-1 counted as 60): 481.0 J/(mol K)
Rotational constants (GHz): 0.912, 0.428, 0.349

CP(C)Sc1nnc(Sc2nnon2)o1, C5H6N5O2PS2

21
CP(C)Sc1nnc(Sc2nnon2)o1
H -1.632 -0.853 -3.635
C 1.269 -0.291 1.615
H -2.456 -0.324 -2.165
S 1.818 -0.510 3.249
C 0.442 0.659 -0.078
H 1.524 1.708 -3.527
C 0.259 -0.497 4.032
S -0.424 1.918 -0.906
C 0.912 0.809 -3.490
N -1.833 -0.707 4.291
N 0.974 -0.444 -0.503
O 0.603 0.840 1.262
P -0.763 1.241 -2.894
H 1.389 0.051 -2.874
H 0.795 0.433 -4.509
H -0.837 -1.071 -2.061
N -0.946 -0.759 3.405
N 1.510 -1.076 0.623
O -1.228 -0.422 5.503
C -1.484 -0.421 -2.644
N 0.111 -0.282 5.305

Frequencies (harmonic, cm-1): 11, 18, 43, 53, 101, 107, 164, 175, 192, 210, 233, 238, 264, 285, 298, 346, 374, 472, 480, 512, 570, 646, 682, 690, 712, 721, 726, 731, 843, 879, 917, 929, 969, 978, 986, 1035, 1045, 1056, 1142, 1227, 1273, 1315, 1329, 1424, 1455, 1468, 1477, 1488, 1496, 1521, 1542, 3038, 3038, 3125, 3125, 3152, 3156
Zero-point energy: 338 kJ/mol
Entropy at 298.15 K (vibrations below 60 cm^-1 counted as 60): 528.4 J/(mol K)
Rotational constants (GHz): 1.058, 0.205, 0.189

CP(C)Sc1nnno1, C3H6N3OPS

15
CP(C)Sc1nnno1
O -1.876 -1.540 -1.876
H 0.260 1.658 -0.195
H 1.576 -0.538 0.282
H 0.657 2.432 1.357
C 1.362 -0.564 1.348
C -1.109 -0.889 -1.010
S -1.651 -0.854 0.638
H 2.144 -0.028 1.889
P -0.221 0.251 1.763
H 1.343 -1.591 1.706
N -0.157 -0.725 -2.887
N -1.181 -1.393 -3.122
N -0.047 -0.370 -1.562
C -0.072 1.816 0.828
H -1.029 2.334 0.840

Frequencies (harmonic, cm-1): 40, 98, 132, 188, 205, 212, 229, 260, 274, 330, 460, 508, 658, 672, 690, 727, 728, 842, 879, 918, 976, 985, 1024, 1062, 1266, 1315, 1330, 1436, 1455, 1467, 1477, 1478, 1489, 3038, 3039, 3125, 3126, 3155, 3156
Zero-point energy: 266 kJ/mol
Entropy at 298.15 K (vibrations below 60 cm^-1 counted as 60): 412.6 J/(mol K)
Rotational constants (GHz): 2.395, 0.793, 0.706

CP(C)c1[nH]cc2cccc(/C=N/O)c12, C11H13N2OP

28
CP(C)c1[nH]cc2cccc(/C=N/O)c12
C -2.348 1.531 1.920
H -2.202 2.567 1.607
H -3.385 1.415 2.234
H 3.940 1.184 -1.155
C 1.874 0.941 -0.522
C 0.118 -2.367 0.285
H 1.771 3.181 -0.682
C 1.335 2.220 -0.475
C 2.396 -1.779 -0.454
H 4.388 -1.244 -1.095
C 3.410 -0.862 -0.838
C -2.966 1.081 -0.772
H -2.756 0.555 -1.701
C 1.126 -1.378 -0.111
H 2.624 -2.835 -0.418
H -1.706 1.327 2.775
C 3.168 0.483 -0.871
H -0.710 -2.076 0.924
H -0.588 2.865 0.023
C 0.833 0.024 -0.137
H -2.740 2.140 -0.906
N 0.213 -3.573 -0.129
H -0.668 -5.206 0.007
P -1.999 0.307 0.590
H -4.028 0.977 -0.552
N 0.041 2.091 -0.091
O -0.819 -4.352 0.416
C -0.321 0.782 0.127

Frequencies (harmonic, cm-1): 18, 43, 54, 107, 127, 159, 189, 198, 204, 217, 225, 287, 309, 326, 332, 399, 415, 443, 501, 539, 569, 593, 598, 648, 653, 687, 719, 724, 756, 780, 809, 826, 874, 886, 916, 917, 959, 966, 976, 982, 1010, 1041, 1083, 1137, 1184, 1204, 1275, 1290, 1310, 1318, 1332, 1351, 1391, 1424, 1448, 1462, 1463, 1469, 1475, 1477, 1503, 1563, 1585, 1652, 1676, 3021, 3024, 3105, 3108, 3132, 3132, 3149, 3182, 3196, 3207, 3266, 3658, 3845
Zero-point energy: 581 kJ/mol
Entropy at 298.15 K (vibrations below 60 cm^-1 counted as 60): 511.2 J/(mol K)
Rotational constants (GHz): 0.609, 0.489, 0.292

CP(C)c1[nH]cc2cccc(/C=N\O)c12, C11H13N2OP

28
CP(C)c1[nH]cc2cccc(/C=N\O)c12
O 3.756 -0.117 -1.359
C 1.312 -1.276 -2.204
H 1.264 1.825 -0.831
H -1.398 -3.356 -2.092
H -1.707 3.000 2.901
C -1.920 2.154 2.250
H -3.166 -2.017 -0.064
C 1.782 0.903 -1.072
H 4.667 0.171 -1.266
C -1.150 -1.532 -0.934
H 0.786 -3.113 -3.209
C -2.287 -1.404 -0.149
P -0.466 1.915 1.150
C 0.960 -0.287 -1.313
C -0.754 -2.516 -1.872
H -2.124 1.287 2.882
H 1.621 0.914 1.872
C -0.952 0.375 0.325
H 2.257 -1.205 -2.718
C 0.458 -2.377 -2.488
H 1.024 2.081 3.054
N 3.055 1.062 -1.073
C -0.305 -0.403 -0.649
C 0.730 1.268 2.389
H -2.814 0.065 1.244
N -2.135 -0.271 0.586
H -2.804 2.406 1.664
H 0.308 0.451 2.974

Frequencies (harmonic, cm-1): 34, 44, 59, 126, 137, 183, 202, 214, 216, 227, 270, 278, 283, 333, 401, 420, 457, 486, 512, 556, 583, 599, 633, 654, 658, 685, 706, 725, 757, 799, 827, 836, 862, 883, 914, 919, 930, 941, 966, 980, 1009, 1026, 1079, 1135, 1184, 1220, 1273, 1309, 1314, 1328, 1342, 1356, 1389, 1401, 1426, 1466, 1467, 1469, 1483, 1486, 1506, 1558, 1582, 1662, 1687, 3018, 3028, 3106, 3118, 3125, 3128, 3155, 3180, 3199, 3235, 3270, 3665, 3840
Zero-point energy: 583 kJ/mol
Entropy at 298.15 K (vibrations below 60 cm^-1 counted as 60): 501.7 J/(mol K)
Rotational constants (GHz): 0.707, 0.489, 0.306

CP(C)c1[nH]ccc1Nc1ncc2ncncc2n1, C12H13N6P

32
CP(C)c1[nH]ccc1Nc1ncc2ncncc2n1
C 4.475 -0.749 0.227
H -1.256 -3.682 -1.145
H 0.869 -2.096 -0.561
C 1.263 0.830 0.287
C -0.169 -1.830 -0.562
H 4.241 -1.771 -0.048
H -4.700 -0.373 -1.792
N -2.383 -1.924 -0.741
N -0.060 0.620 0.105
C -2.099 -0.626 -0.366
H -3.306 -2.279 -0.906
H 7.032 1.099 0.941
N 5.121 1.831 0.922
N 1.536 2.141 0.630
C 3.431 0.199 0.352
N 5.732 -0.430 0.433
C -4.299 0.623 -1.599
P -3.277 0.693 -0.073
H -0.639 1.431 0.259
C 2.783 2.449 0.831
C 3.828 1.490 0.706
H -3.947 -0.253 2.059
C -0.715 -0.557 -0.253
C -4.443 -0.107 1.101
H 3.024 3.471 1.100
C 5.991 0.859 0.775
H -4.807 -1.070 0.740
C -1.236 -2.645 -0.859
N 2.136 -0.146 0.137
H -5.132 1.318 -1.499
H -3.695 0.932 -2.451
H -5.297 0.552 1.254

Frequencies (harmonic, cm-1): 16, 40, 48, 69, 102, 116, 120, 171, 190, 194, 210, 252, 267, 281, 283, 355, 410, 420, 424, 439, 472, 478, 526, 575, 585, 620, 637, 650, 682, 690, 724, 744, 750, 775, 805, 825, 826, 829, 870, 888, 908, 926, 931, 946, 968, 976, 986, 994, 1062, 1090, 1120, 1159, 1180, 1224, 1258, 1263, 1319, 1323, 1333, 1340, 1367, 1390, 1416, 1444, 1463, 1468, 1468, 1477, 1483, 1484, 1493, 1510, 1546, 1600, 1618, 1643, 1661, 3026, 3028, 3110, 3111, 3134, 3134, 3172, 3172, 3201, 3265, 3309, 3589, 3685
Zero-point energy: 647 kJ/mol
Entropy at 298.15 K (vibrations below 60 cm^-1 counted as 60): 554.0 J/(mol K)
Rotational constants (GHz): 0.957, 0.155, 0.138